# Conformers (calculated, gas phase, atoms numbered as in the SMILES, hydrogens last, from a machine-learned potential, ±0.004 eV)

## O=[N+]([O-])[C@@H]1CCC=C[C@H]1c1cccs1

{"conformer": "1", "shape": "O1-N2-C4-C5 74°; C8-C9-C10-C11 -142°", "energy_above_the_lowest_ev": 0.000}
{"conformer": "2", "shape": "O1-N2-C4-C5 -106°; C8-C9-C10-C11 36°", "energy_above_the_lowest_ev": 0.033}
{"conformer": "3", "shape": "O1-N2-C4-C5 120°; C8-C9-C10-C11 28°", "energy_above_the_lowest_ev": 0.050}

## O=[N+]([O-])c1ccc([C@@H]2C=CCC[C@@H]2[C@@H]2CO2)cc1

{"conformer": "1", "shape": "O1-N2-C4-C5 0°; C6-C7-C8-C9 -143°; C12-C13-C14-C15 146°", "energy_above_the_lowest_ev": 0.000}
{"conformer": "2", "shape": "O1-N2-C4-C5 -1°; C6-C7-C8-C9 31°; C12-C13-C14-C15 138°", "energy_above_the_lowest_ev": 0.002}
{"conformer": "3", "shape": "O1-N2-C4-C5 -179°; C6-C7-C8-C9 -141°; C12-C13-C14-C15 32°", "energy_above_the_lowest_ev": 0.071}

## O=[N+]([O-])c1ccc([C@@H]2C=CCC[C@H]2[C@@H]2CO2)cc1

{"conformer": "1", "shape": "O1-N2-C4-C5 0°; C6-C7-C8-C9 27°; C12-C13-C14-C15 -95°", "energy_above_the_lowest_ev": 0.000}
{"conformer": "2", "shape": "O1-N2-C4-C5 -178°; C6-C7-C8-C9 -130°; C12-C13-C14-C15 -90°", "energy_above_the_lowest_ev": 0.015}
{"conformer": "3", "shape": "O1-N2-C4-C5 0°; C6-C7-C8-C9 53°; C12-C13-C14-C15 26°", "energy_above_the_lowest_ev": 0.023}
{"conformer": "4", "shape": "O1-N2-C4-C5 0°; C6-C7-C8-C9 -122°; C12-C13-C14-C15 -177°", "energy_above_the_lowest_ev": 0.075}

## O=[N+]([O-])c1ccc([C@@H]2C=CCC[C@H]2[C@H]2CO2)cc1

{"conformer": "1", "shape": "O1-N2-C4-C5 3°; C6-C7-C8-C9 -131°; C12-C13-C14-C15 -143°", "energy_above_the_lowest_ev": 0.000}
{"conformer": "2", "shape": "O1-N2-C4-C5 0°; C6-C7-C8-C9 -136°; C12-C13-C14-C15 -8°", "energy_above_the_lowest_ev": 0.039}
{"conformer": "3", "shape": "O1-N2-C4-C5 -179°; C6-C7-C8-C9 -152°; C12-C13-C14-C15 104°", "energy_above_the_lowest_ev": 0.051}
{"conformer": "4", "shape": "O1-N2-C4-C5 0°; C6-C7-C8-C9 30°; C12-C13-C14-C15 -137°", "energy_above_the_lowest_ev": 0.057}